# Bonds broken and formed, computed (isolated molecules, 298.15 K, bond dissociation enthalpies in kcal/mol, from a machine-learned potential, ±0.5 kcal/mol)

CC(=O)COCCN + S → NS + CCOCC(C)=O
Broken: N-C in CC(=O)COCCN 87.1, S-H in S 90.9
Formed: N-S in NS 66.6, C-H in CCOCC(C)=O 102.7
ΔH = 178.0 - 169.3 = 8.7 kcal/mol

O=CCc1ccc(F)cc1 + Cl → O=C(Cl)Cc1ccc(F)cc1 + [H][H]
Broken: C-H in O=CCc1ccc(F)cc1 89.4, Cl-H in Cl 103.0
Formed: C-Cl in O=C(Cl)Cc1ccc(F)cc1 84.2, H-H in [H][H] 104.1
ΔH = 192.4 - 188.3 = 4.1 kcal/mol